**Calculated acidities (isolated molecules, 298.15 K, from a machine-learned potential, ±2 kJ/mol)**

O=CC(C=CO)c1ccc(Cl)cc1:

ion formed: atom | deprotonation enthalpy (kJ/mol)
O=C[C-](C=CO)c1ccc(Cl)cc1: C | 1368.5
O=CC(C=C[O-])c1ccc(Cl)cc1: O | 1421.4

O=CC(C=CS)OC(F)(F)F:

O=CC(C=C[S-])OC(F)(F)F: S | 1363.6
O=C[C-](C=CS)OC(F)(F)F: C | 1399.9

O=CC(C=C[N+](=O)[O-])CCl:

O=C[C-](C=C[N+](=O)[O-])CCl: C | 1303.7

O=CC(C=Cc1ccc(Cl)cc1)CC(=O)O:

O=C[C-](C=Cc1ccc(Cl)cc1)CC(=O)O: C | 1337.8
O=CC(C=Cc1ccc(Cl)cc1)CC(=O)[O-]: O | 1393.4
O=CC(C=Cc1ccc(Cl)cc1)[CH-]C(=O)O: C | 1473.4

O=CC(C=Cc1cccs1)CCl:

O=C[C-](C=Cc1cccs1)CCl: C | 1375.4

O=CC(C=Cc1ccncc1)C(=O)O:

O=C[C-](C=Cc1ccncc1)C(=O)O: C | 1293.1
O=CC(C=Cc1ccncc1)C(=O)[O-]: O | 1361.3

O=CC(F)C=CC(=O)O:

O=C[C-](F)C=CC(=O)O: C | 1361.6
O=CC(F)C=CC(=O)[O-]: O | 1384.3

O=CC(F)C=Cc1cccs1:

O=C[C-](F)C=Cc1cccs1: C | 1414.3

O=CC(O)C=CO:

O=C[C-](O)C=CO: C | 1436.7
O=CC(O)C=C[O-]: O | 1438.7

O=CC=CC(Cl)C=O:

O=CC=C[C-](Cl)C=O: C | 1338.6

O=CCC=CC(F)F:

O=C[CH-]C=CC(F)F: C | 1412.9

O=CCC=CCCO:

O=C[CH-]C=CCCO: C | 1441.0
O=CCC=CCC[O-]: O | 1531.0